**Heats of reaction, calculated (gas phase, 298.15 K, ±3 kJ/mol)**

reaction: heat of reaction (kJ/mol)
- CC(C)(C)C(=O)C1CO1 + C -> CC + CC(C)C(=O)C1CO1: 11
- CC(C)(C)C(=O)C1CO1 + O -> CC(C)(C)C(=O)C(O)CO: -107